Electron affinities of radicals (computed, gas phase, 298.15 K, ±3 kJ/mol)

| radical | anion | electron affinity (kJ/mol) |
| --- | --- | --- |
| [O]C(C=CC(=O)C=O)c1ccc([N+](=O)[O-])cc1 | O=CC(=O)C=CC([O-])c1ccc([N+](=O)[O-])cc1 | 329 |